# Bond dissociation enthalpies of NCc1ccccn1 (2-aminomethylpyridine) (computed, isolated molecules, 298.15 K, ±0.5 kcal/mol)

{"bond": "C-N", "radicals_formed": "[NH2] (amino radical) + [CH2]c1ccccn1", "bond_dissociation_enthalpy_kcal_per_mol": 74.7}
{"bond": "C-C", "radicals_formed": "[CH2]N + [c]1ccccn1", "bond_dissociation_enthalpy_kcal_per_mol": 92.0}
{"bond": "N-H", "radicals_formed": "[NH]Cc1ccccn1 + [H] (hydrogen atom)", "bond_dissociation_enthalpy_kcal_per_mol": 99.4}
{"bond": "C-H", "radicals_formed": "N[CH]c1ccccn1 + [H] (hydrogen atom)", "bond_dissociation_enthalpy_kcal_per_mol": 80.5}
{"bond": "C-H", "radicals_formed": "NCc1[c]cccn1 + [H] (hydrogen atom)", "bond_dissociation_enthalpy_kcal_per_mol": 112.8}
{"bond": "C-H", "radicals_formed": "NCc1c[c]ccn1 + [H] (hydrogen atom)", "bond_dissociation_enthalpy_kcal_per_mol": 111.5}
{"bond": "C-H", "radicals_formed": "NCc1cc[c]cn1 + [H] (hydrogen atom)", "bond_dissociation_enthalpy_kcal_per_mol": 113.3}
{"bond": "C-H", "radicals_formed": "NCc1ccc[c]n1 + [H] (hydrogen atom)", "bond_dissociation_enthalpy_kcal_per_mol": 106.8}